Conformers, computed (isolated molecules, atoms numbered as in the SMILES, hydrogens last, machine-learned potential, ±0.1 kcal/mol)

**COC(=O)COC(=N)Cc1ccncc1**

| conformer | shape | energy above the lowest (kcal/mol) |
| --- | --- | --- |
| 1 | C1-O2-C3-O4 1°; O2-C3-C5-O6 172°; C3-C5-O6-C7 -71°; C5-O6-C7-N8 -7°; O6-C7-C9-C10 180° | 0.00 |
| 2 | C1-O2-C3-O4 0°; O2-C3-C5-O6 171°; C3-C5-O6-C7 -71°; C5-O6-C7-N8 -6°; O6-C7-C9-C10 -180° | 0.02 |
| 3 | C1-O2-C3-O4 -4°; O2-C3-C5-O6 -16°; C3-C5-O6-C7 -70°; C5-O6-C7-N8 -2°; O6-C7-C9-C10 -180° | 0.95 |
| 4 | C1-O2-C3-O4 -3°; O2-C3-C5-O6 -16°; C3-C5-O6-C7 -71°; C5-O6-C7-N8 -1°; O6-C7-C9-C10 -179° | 0.97 |
| 5 | C1-O2-C3-O4 -1°; O2-C3-C5-O6 -170°; C3-C5-O6-C7 73°; C5-O6-C7-N8 4°; O6-C7-C9-C10 -65° | 1.38 |

**COCC(=N)OC**

| conformer | shape | energy above the lowest (kcal/mol) |
| --- | --- | --- |
| 1 | C1-O2-C3-C4 179°; O2-C3-C4-N5 0°; C3-C4-O6-C7 180°; hydrogen bond N5-H···O2 2.22 Å | 0.00 |
| 2 | C1-O2-C3-C4 -81°; O2-C3-C4-N5 -13°; C3-C4-O6-C7 177° | 0.20 |
| 3 | C1-O2-C3-C4 64°; O2-C3-C4-N5 -135°; C3-C4-O6-C7 179° | 3.07 |

16
COCC(=N)OC conformer 1, 0.00 kcal/mol
C -1.4778 -0.9835 -2.3243
O -0.8858 -1.0458 -1.0456
C -0.2579 0.1614 -0.7116
C 0.3329 0.0398 0.6660
N 0.2923 -0.9615 1.4352
O 0.9418 1.1905 0.9987
C 1.5404 1.2014 2.2944
H -0.7281 -0.7839 -3.0948
H -1.9390 -1.9477 -2.5126
H -2.2418 -0.2022 -2.3650
H 0.5418 0.4031 -1.4208
H -0.9695 0.9948 -0.7192
H -0.2187 -1.7055 0.9692
H 1.9650 2.1923 2.4102
H 0.7920 1.0081 3.0589
H 2.3125 0.4387 2.3613

16
COCC(=N)OC conformer 2, 0.20 kcal/mol
C -0.0387 -2.5031 -0.2066
O 0.2541 -1.5850 -1.2440
C 0.9008 -0.4374 -0.7649
C -0.0691 0.5659 -0.1805
N -1.3289 0.5679 -0.2972
O 0.5986 1.5162 0.4919
C -0.2142 2.5606 1.0285
H -0.6850 -2.0571 0.5530
H 0.8815 -2.8513 0.2694
H -0.5484 -3.3462 -0.6620
H 1.4112 0.0284 -1.6070
H 1.6529 -0.6834 -0.0095
H -1.5985 -0.2350 -0.8599
H 0.4708 3.2345 1.5303
H -0.7473 3.0715 0.2304
H -0.9400 2.1533 1.7280

16
COCC(=N)OC conformer 3, 3.07 kcal/mol
C -1.7893 -0.4412 -1.2597
O -0.6851 -1.3200 -1.2195
C 0.5347 -0.6313 -1.1995
C 0.7425 0.2169 0.0385
N 1.1859 1.4064 0.0842
O 0.4267 -0.4604 1.1478
C 0.6069 0.2538 2.3703
H -2.6819 -1.0559 -1.3176
H -1.7394 0.2091 -2.1386
H -1.8386 0.1800 -0.3614
H 0.6326 0.0201 -2.0754
H 1.3158 -1.3893 -1.2355
H 1.3468 1.7497 -0.8569
H 0.2910 -0.4280 3.1518
H 0.0013 1.1571 2.3748
H 1.6500 0.5332 2.4967

**COCC(=N)OCBr**

| conformer | shape | energy above the lowest (kcal/mol) |
| --- | --- | --- |
| 1 | C1-O2-C3-C4 -179°; O2-C3-C4-N5 1°; C3-C4-O6-C7 -180°; C4-O6-C7-Br8 180° | 0.00 |
| 2 | C1-O2-C3-C4 -82°; O2-C3-C4-N5 -12°; C3-C4-O6-C7 177°; C4-O6-C7-Br8 -178° | 0.34 |
| 3 | C1-O2-C3-C4 63°; O2-C3-C4-N5 -132°; C3-C4-O6-C7 -175°; C4-O6-C7-Br8 82° | 1.06 |
| 4 | C1-O2-C3-C4 64°; O2-C3-C4-N5 -138°; C3-C4-O6-C7 -179°; C4-O6-C7-Br8 172° | 3.39 |

16
COCC(=N)OCBr conformer 1, 0.00 kcal/mol
C -2.3859 -0.5957 1.6438
O -1.2694 -0.8924 0.8324
C -0.5862 0.2685 0.4515
C 0.5725 -0.1270 -0.4190
N 0.9123 -1.2853 -0.7857
O 1.2587 0.9771 -0.7935
C 2.3684 0.7051 -1.6212
Br 3.1848 2.3956 -2.0395
H -2.0795 -0.0849 2.5605
H -2.8563 -1.5399 1.8979
H -3.1020 0.0339 1.1095
H -0.2066 0.8153 1.3217
H -1.2346 0.9496 -0.1112
H 0.2604 -1.9569 -0.3896
H 3.1028 0.0960 -1.1064
H 2.0605 0.2411 -2.5512

16
COCC(=N)OCBr conformer 2, 0.34 kcal/mol
C -0.7709 -0.3144 -2.4107
O -1.0968 -1.1515 -1.3145
C -1.1860 -0.4371 -0.1134
C 0.1735 -0.2129 0.5086
N 1.2682 -0.7600 0.1959
O 0.0833 0.6827 1.5170
C 1.3023 0.9083 2.1929
Br 0.9422 2.1634 3.6038
H 0.1782 0.2029 -2.2514
H -0.6893 -0.9532 -3.2843
H -1.5572 0.4260 -2.5747
H -1.6765 0.5312 -0.2501
H -1.7887 -1.0239 0.5790
H 1.1005 -1.4060 -0.5713
H 1.6775 -0.0047 2.6411
H 2.0397 1.3493 1.5320

16
COCC(=N)OCBr conformer 3, 1.06 kcal/mol
C 1.1153 1.6354 0.8705
O 1.2253 1.3785 -0.5167
C 1.2951 0.0088 -0.7937
C 0.0546 -0.7540 -0.3851
N -0.0198 -1.8345 0.2667
O -1.0593 -0.1310 -0.8465
C -2.2815 -0.6718 -0.4533
Br -2.7954 -0.0523 1.3243
H 1.9680 1.2147 1.4123
H 1.1078 2.7136 0.9913
H 0.1909 1.2220 1.2817
H 1.4226 -0.0838 -1.8715
H 2.1529 -0.4552 -0.2936
H 0.9066 -2.1463 0.5372
H -3.0322 -0.2919 -1.1317
H -2.2510 -1.7523 -0.3921

16
COCC(=N)OCBr conformer 4, 3.39 kcal/mol
C -1.0405 1.8097 0.7486
O -1.4231 0.5206 1.1817
C -1.4354 -0.4079 0.1368
C -0.0773 -0.6548 -0.4857
N 0.2001 -0.7820 -1.7164
O 0.8769 -0.7727 0.4580
C 2.1740 -0.9933 -0.0540
Br 3.3922 -0.8737 1.4280
H -0.0159 1.8151 0.3678
H -1.1007 2.4634 1.6125
H -1.7138 2.1760 -0.0322
H -2.1161 -0.0981 -0.6646
H -1.7953 -1.3452 0.5595
H -0.6313 -0.6389 -2.2801
H 2.2622 -1.9855 -0.4822
H 2.4439 -0.2327 -0.7776

**COCC(=N)OCC(=O)O**

| conformer | shape | energy above the lowest (kcal/mol) |
| --- | --- | --- |
| 1 | C1-O2-C3-C4 179°; O2-C3-C4-N5 1°; C3-C4-O6-C7 -169°; C4-O6-C7-C8 -83°; O6-C7-C8-O9 -118°; hydrogen bond O10-H···N5 1.79 Å | 0.00 |
| 2 | C1-O2-C3-C4 80°; O2-C3-C4-N5 15°; C3-C4-O6-C7 176°; C4-O6-C7-C8 -73°; O6-C7-C8-O9 -9° | 0.10 |
| 3 | C1-O2-C3-C4 -179°; O2-C3-C4-N5 3°; C3-C4-O6-C7 -174°; C4-O6-C7-C8 73°; O6-C7-C8-O9 10° | 0.14 |
| 4 | C1-O2-C3-C4 -81°; O2-C3-C4-N5 -15°; C3-C4-O6-C7 171°; C4-O6-C7-C8 -73°; O6-C7-C8-O9 -8° | 0.43 |
| 5 | C1-O2-C3-C4 -179°; O2-C3-C4-N5 2°; C3-C4-O6-C7 -178°; C4-O6-C7-C8 70°; O6-C7-C8-O9 -164° | 0.92 |

19
COCC(=N)OCC(=O)O conformer 1, 0.00 kcal/mol
C -2.3959 0.0072 2.5322
O -1.2147 0.3373 1.8298
C -1.0163 -0.5013 0.7279
C 0.2358 -0.0671 0.0225
N 1.0027 0.8839 0.3578
O 0.4511 -0.8263 -1.0581
C 1.7246 -0.7097 -1.7102
C 1.8097 0.4591 -2.6886
O 2.0134 0.2807 -3.8587
O 1.6816 1.6741 -2.1599
H -2.4704 0.6928 3.3695
H -2.3549 -1.0191 2.9054
H -3.2742 0.1184 1.8918
H -0.9072 -1.5481 1.0321
H -1.8507 -0.4455 0.0199
H 0.6580 1.3175 1.2085
H 2.5066 -0.6181 -0.9557
H 1.8398 -1.6241 -2.2787
H 1.5611 1.5883 -1.1874

19
COCC(=N)OCC(=O)O conformer 2, 0.10 kcal/mol
C 2.4575 -0.3966 -1.3642
O 1.5250 -1.4455 -1.5724
C 0.7596 -1.6947 -0.4258
C -0.3623 -0.6945 -0.2725
N -0.8089 0.1006 -1.1454
O -0.8785 -0.7537 0.9749
C -1.8716 0.2096 1.2447
C -1.2643 1.5871 1.3884
O -0.0942 1.8377 1.4472
O -2.2369 2.5116 1.4855
H 2.9708 -0.2373 -2.3072
H 3.1833 -0.6777 -0.5977
H 1.9598 0.5262 -1.0577
H 0.3303 -2.6911 -0.5252
H 1.3699 -1.6744 0.4816
H -0.2880 -0.0364 -2.0074
H -2.6286 0.2370 0.4643
H -2.3266 -0.0708 2.1918
H -1.7961 3.3629 1.5969

19
COCC(=N)OCC(=O)O conformer 3, 0.14 kcal/mol
C -1.7123 0.9776 2.9694
O -0.6818 0.9644 2.0058
C -1.1102 0.3887 0.8029
C 0.0390 0.3812 -0.1615
N 1.2269 0.7508 0.0412
O -0.3723 -0.1066 -1.3546
C 0.6559 -0.2794 -2.3024
C 1.5232 -1.4680 -1.9558
O 1.2918 -2.2849 -1.1112
O 2.5931 -1.5110 -2.7714
H -1.3051 1.4291 3.8683
H -2.0513 -0.0371 3.1946
H -2.5655 1.5669 2.6224
H -1.4447 -0.6443 0.9504
H -1.9426 0.9505 0.3646
H 1.3085 1.0843 0.9970
H 0.1684 -0.4710 -3.2554
H 1.2832 0.6057 -2.3799
H 3.0958 -2.2969 -2.5243

19
COCC(=N)OCC(=O)O conformer 4, 0.43 kcal/mol
C -2.9842 1.0239 -0.5612
O -1.8634 1.0774 -1.4250
C -1.0571 -0.0630 -1.3127
C -0.1348 0.0094 -0.1199
N 0.1585 1.0256 0.5690
O 0.3979 -1.2077 0.1294
C 1.4247 -1.2158 1.0954
C 2.6928 -0.6047 0.5446
O 2.8839 -0.2907 -0.5952
O 3.6121 -0.4924 1.5211
H -3.6261 0.1773 -0.8167
H -2.6799 0.9376 0.4847
H -3.5358 1.9483 -0.6990
H -1.6542 -0.9776 -1.2479
H -0.4400 -0.1240 -2.2083
H -0.3448 1.8267 0.1973
H 1.1344 -0.6770 1.9946
H 1.6150 -2.2588 1.3366
H 4.4010 -0.1146 1.1132

**COCC(=N)OCC(F)F**

| conformer | shape | energy above the lowest (kcal/mol) |
| --- | --- | --- |
| 1 | C1-O2-C3-C4 -179°; O2-C3-C4-N5 1°; C3-C4-O6-C7 -177°; C4-O6-C7-C8 -80°; O6-C7-C8-F9 -61°; hydrogen bond N5-H···O2 2.22 Å | 0.00 |
| 2 | C1-O2-C3-C4 -83°; O2-C3-C4-N5 -12°; C3-C4-O6-C7 174°; C4-O6-C7-C8 79°; O6-C7-C8-F9 59° | 0.34 |
| 3 | C1-O2-C3-C4 -83°; O2-C3-C4-N5 -13°; C3-C4-O6-C7 179°; C4-O6-C7-C8 -79°; O6-C7-C8-F9 -61° | 0.47 |
| 4 | C1-O2-C3-C4 -179°; O2-C3-C4-N5 -1°; C3-C4-O6-C7 179°; C4-O6-C7-C8 -180°; O6-C7-C8-F9 68° | 0.58 |
| 5 | C1-O2-C3-C4 -82°; O2-C3-C4-N5 -13°; C3-C4-O6-C7 176°; C4-O6-C7-C8 -179°; O6-C7-C8-F9 68° | 0.93 |

19
COCC(=N)OCC(F)F conformer 1, 0.00 kcal/mol
C -2.2501 1.6898 -2.1382
O -1.7769 1.1146 -0.9388
C -0.6157 0.3625 -1.1529
C -0.1853 -0.2400 0.1543
N -0.7481 -0.1309 1.2787
O 0.9454 -0.9540 -0.0303
C 1.4423 -1.6389 1.1117
C 2.1989 -0.7074 2.0270
F 3.2691 -0.1862 1.3745
F 2.6751 -1.4444 3.0646
H -1.4999 2.3523 -2.5775
H -2.5104 0.9170 -2.8663
H -3.1363 2.2646 -1.8902
H -0.7880 -0.4446 -1.8737
H 0.1996 0.9840 -1.5399
H -1.5810 0.4409 1.1720
H 0.6296 -2.0982 1.6694
H 2.1315 -2.3904 0.7369
H 1.6001 0.1094 2.4187

19
COCC(=N)OCC(F)F conformer 2, 0.34 kcal/mol
C -1.2221 -0.9817 2.4895
O -1.7098 0.2290 1.9372
C -1.6909 0.2155 0.5368
C -0.3274 0.5660 -0.0137
N 0.6537 1.0498 0.6186
O -0.2831 0.3055 -1.3358
C 0.9018 0.7043 -2.0133
C 2.0284 -0.2753 -1.7878
F 1.6677 -1.5052 -2.2341
F 3.0852 0.1363 -2.5364
H -1.2425 -0.8689 3.5688
H -0.1984 -1.1853 2.1667
H -1.8599 -1.8198 2.2000
H -2.4044 0.9610 0.1873
H -1.9941 -0.7553 0.1343
H 0.3777 1.1844 1.5878
H 1.2200 1.6905 -1.6827
H 0.6570 0.7088 -3.0717
H 2.3410 -0.3595 -0.7516

19
COCC(=N)OCC(F)F conformer 3, 0.47 kcal/mol
C -0.2378 2.3484 2.0891
O 0.7498 1.3336 2.0398
C 1.0905 0.9940 0.7244
C 0.1142 0.0078 0.1246
N -0.7704 -0.6601 0.7316
O 0.3254 -0.1013 -1.2027
C -0.5150 -1.0157 -1.8961
C -0.0553 -2.4400 -1.7025
F 1.2016 -2.5900 -2.1913
F -0.8746 -3.2413 -2.4320
H 0.1367 3.2700 1.6374
H -1.1512 2.0436 1.5727
H -0.4598 2.5252 3.1365
H 1.1474 1.8749 0.0786
H 2.0756 0.5291 0.7447
H -0.7365 -0.4165 1.7183
H -1.5438 -0.9262 -1.5553
H -0.4302 -0.7647 -2.9496
H -0.0666 -2.7708 -0.6682

19
COCC(=N)OCC(F)F conformer 4, 0.58 kcal/mol
C 0.2915 -3.0747 -1.8860
O -0.2708 -2.2905 -0.8557
C 0.2830 -1.0052 -0.8274
C -0.3489 -0.2349 0.2969
N -1.2399 -0.6221 1.1012
O 0.1825 1.0044 0.3528
C -0.3564 1.8393 1.3671
C 0.3614 3.1549 1.2472
F 0.0091 3.7829 0.0995
F -0.0218 3.9485 2.2791
H -0.1772 -4.0522 -1.8379
H 1.3710 -3.1825 -1.7504
H 0.1016 -2.6287 -2.8661
H 0.1043 -0.4705 -1.7671
H 1.3666 -1.0406 -0.6671
H -1.4896 -1.5805 0.8748
H -0.1857 1.4083 2.3522
H -1.4265 1.9836 1.2260
H 1.4458 3.0606 1.2609

**COCC(=N)OCCc1ccccc1**

| conformer | shape | energy above the lowest (kcal/mol) |
| --- | --- | --- |
| 1 | C1-O2-C3-C4 -179°; O2-C3-C4-N5 1°; C3-C4-O6-C7 179°; C4-O6-C7-C8 -81°; O6-C7-C8-C9 -178°; hydrogen bond N5-H···O2 2.22 Å | 0.00 |
| 2 | C1-O2-C3-C4 -82°; O2-C3-C4-N5 -14°; C3-C4-O6-C7 176°; C4-O6-C7-C8 -81°; O6-C7-C8-C9 -180° | 0.22 |
| 3 | C1-O2-C3-C4 178°; O2-C3-C4-N5 0°; C3-C4-O6-C7 -178°; C4-O6-C7-C8 175°; O6-C7-C8-C9 -65°; hydrogen bond N5-H···O2 2.22 Å | 0.38 |
| 4 | C1-O2-C3-C4 179°; O2-C3-C4-N5 -2°; C3-C4-O6-C7 -180°; C4-O6-C7-C8 177°; O6-C7-C8-C9 -179°; hydrogen bond N5-H···O2 2.22 Å | 0.47 |
| 5 | C1-O2-C3-C4 -80°; O2-C3-C4-N5 -14°; C3-C4-O6-C7 177°; C4-O6-C7-C8 179°; O6-C7-C8-C9 -180° | 0.62 |